# Acidities, computed (isolated molecules, 298.15 K, from a machine-learned potential, ±2 kJ/mol)

## CSc1cc(O)on1

ion formed: atom | deprotonation enthalpy (kJ/mol)
CSc1cc([O-])on1: O | 1368.4

## O=C(Cc1ccncc1)C(O)O

O=C([CH-]c1ccncc1)C(O)O: C | 1379.4
O=C(Cc1ccncc1)C([O-])O: O | 1452.2
O=C(Cc1ccncc1)[C-](O)O: C | 1491.4